Calculated bonds broken and formed (gas phase, 298.15 K, bond dissociation enthalpies in kcal/mol, from a machine-learned potential, ±0.5 kcal/mol)

CCC=CCC + CCl → CCC=CC(C)C + Cl; broken C-H in CCC=CCC 85.1, C-Cl in CCl 83.6; formed C-C in CCC=CC(C)C 74.7, H-Cl in Cl 103.0; ΔH 168.7 - 177.7 = -9.0 kcal/mol

CCC=CCC1CCC1 + C → CC=CCC + CC1CCC1; broken C-C in CCC=CCC1CCC1 100.5, C-H in C 104.7; formed C-C in CC=CCC 101.7, C-H in CC1CCC1 100.5; ΔH 205.2 - 202.2 = 3.0 kcal/mol

CCC=CCCC + O → CCCO + C=CCC; broken C-C in CCC=CCCC 101.0, O-H in O 118.6; formed C-O in CCCO 94.0, C-H in C=CCC 111.4; ΔH 219.6 - 205.4 = 14.2 kcal/mol

CCC=CCNC(C)=O + Br → CC(=O)NCC=CC(C)Br + [H][H]; broken C-H in CCC=CCNC(C)=O 85.0, Br-H in Br 87.2; formed C-Br in CC(=O)NCC=CC(C)Br 57.4, H-H in [H][H] 104.1; ΔH 172.2 - 161.5 = 10.7 kcal/mol

CCC=CN[N+](=O)[O-] + Cl → O=[N+]([O-])NC=CCCl + C; broken C-C in CCC=CN[N+](=O)[O-] 72.6, Cl-H in Cl 103.0; formed C-Cl in O=[N+]([O-])NC=CCCl 67.2, C-H in C 104.7; ΔH 175.6 - 171.9 = 3.7 kcal/mol

CCCC=CC(=O)OC + CCl → C + CCC(Cl)C=CC(=O)OC; broken H-C in CCCC=CC(=O)OC 83.5, C-Cl in CCl 83.6; formed H-C in C 104.7, C-Cl in CCC(Cl)C=CC(=O)OC 68.1; ΔH 167.1 - 172.8 = -5.7 kcal/mol

CCCC=CC(C)(C)C + C → CCC + CC=CC(C)(C)C; broken C-C in CCCC=CC(C)(C)C 74.5, C-H in C 104.7; formed C-C in CCC 89.0, C-H in CC=CC(C)(C)C 87.5; ΔH 179.2 - 176.5 = 2.7 kcal/mol

CCCC=CC(C)C + OO → CCCO + CC(C)C=CO; broken C-C in CCCC=CC(C)C 100.6, O-O in OO 50.1; formed C-O in CCCO 94.0, C-O in CC(C)C=CO 108.7; ΔH 150.7 - 202.7 = -52.0 kcal/mol